# Bond dissociation enthalpies (calculated, isolated molecules, 298.15 K, ±0.6 kcal/mol)

## CC(=O)Oc1cccc(C(=O)NCS)c1

bond,radicals formed,bond dissociation enthalpy (kcal/mol)
C-S,[CH2]NC(=O)c1cccc(OC(C)=O)c1 + [SH],68.8
C-O,C[C]=O + [O]c1cccc(C(=O)NCS)c1,77.2
S-H,CC(=O)Oc1cccc(C(=O)NC[S])c1 + [H],88.5
C-N,CC(=O)Oc1cccc(C([NH])=O)c1 + [CH2]S,89.8
C-H,CC(=O)Oc1cccc(C(=O)N[CH]S)c1 + [H],91.9
C-C,[CH3] + O=[C]Oc1cccc(C(=O)NCS)c1,95.5
C-N,CC(=O)Oc1cccc([C]=O)c1 + [NH]CS,97.1
C-H,[CH2]C(=O)Oc1cccc(C(=O)NCS)c1 + [H],99.0
C-O,CC([O])=O + O=C(NCS)c1c[c]ccc1,100.5
C-C,CC(=O)Oc1c[c]ccc1 + O=[C]NCS,103.1
N-H,CC(=O)Oc1cccc(C(=O)[N]CS)c1 + [H],106.5
C-H,CC(=O)Oc1[c]c(C(=O)NCS)ccc1 + [H],110.9
C-H,CC(=O)Oc1cc[c]c(C(=O)NCS)c1 + [H],112.2
C-H,CC(=O)Oc1c[c]cc(C(=O)NCS)c1 + [H],113.1
C-H,CC(=O)Oc1[c]ccc(C(=O)NCS)c1 + [H],114.3

## CC(=O)Oc1cccc(C(=O)NC[N+](=O)[O-])c1

bond,radicals formed,bond dissociation enthalpy (kcal/mol)
C-N,[CH2]NC(=O)c1cccc(OC(C)=O)c1 + O=[N+][O-],54.9
C-O,C[C]=O + [O]c1cccc(C(=O)NC[N+](=O)[O-])c1,77.6
C-H,CC(=O)Oc1cccc(C(=O)N[CH][N+](=O)[O-])c1 + [H],88.1
C-C,[CH3] + O=[C]Oc1cccc(C(=O)NC[N+](=O)[O-])c1,94.5
C-N,CC(=O)Oc1cccc(C([NH])=O)c1 + [CH2][N+](=O)[O-],96.0
C-N,CC(=O)Oc1cccc([C]=O)c1 + [NH]C[N+](=O)[O-],96.3
C-H,[CH2]C(=O)Oc1cccc(C(=O)NC[N+](=O)[O-])c1 + [H],98.7
C-O,CC([O])=O + O=C(NC[N+](=O)[O-])c1c[c]ccc1,100.7
C-C,CC(=O)Oc1c[c]ccc1 + O=[C]NC[N+](=O)[O-],104.5
N-H,CC(=O)Oc1cccc(C(=O)[N]C[N+](=O)[O-])c1 + [H],110.4
C-H,CC(=O)Oc1[c]c(C(=O)NC[N+](=O)[O-])ccc1 + [H],110.7
C-H,CC(=O)Oc1cc[c]c(C(=O)NC[N+](=O)[O-])c1 + [H],112.3
C-H,CC(=O)Oc1c[c]cc(C(=O)NC[N+](=O)[O-])c1 + [H],113.4
C-H,CC(=O)Oc1[c]ccc(C(=O)NC[N+](=O)[O-])c1 + [H],115.0

## CC(=O)c1cccc(C(=O)NCC#N)c1

bond,radicals formed,bond dissociation enthalpy (kcal/mol)
C-N,CC(=O)c1cccc(C([NH])=O)c1 + [CH2]C#N,83.8
C-H,CC(=O)c1cccc(C(=O)N[CH]C#N)c1 + [H],84.5
C-C,[CH3] + N#CCNC(=O)c1cccc([C]=O)c1,85.9
C-N,CC(=O)c1cccc([C]=O)c1 + N#CC[NH],96.5
C-H,[CH2]C(=O)c1cccc(C(=O)NCC#N)c1 + [H],96.7
C-C,C[C]=O + N#CCNC(=O)c1c[c]ccc1,98.4
C-C,CC(=O)c1c[c]ccc1 + N#CCN[C]=O,102.8
N-H,CC(=O)c1cccc(C(=O)[N]CC#N)c1 + [H],107.4
C-C,[CH2]NC(=O)c1cccc(C(C)=O)c1 + [C]#N,109.4
C-H,CC(=O)c1[c]c(C(=O)NCC#N)ccc1 + [H],110.9
C-H,CC(=O)c1cc[c]c(C(=O)NCC#N)c1 + [H],111.3
C-H,CC(=O)c1[c]ccc(C(=O)NCC#N)c1 + [H],112.2
C-H,CC(=O)c1c[c]cc(C(=O)NCC#N)c1 + [H],113.3

## CC(=O)c1cccc(C(=O)NCC(=O)O)c1

bond,radicals formed,bond dissociation enthalpy (kcal/mol)
C-H,CC(=O)c1cccc(C(=O)N[CH]C(=O)O)c1 + [H],83.8
C-C,[CH3] + O=[C]c1cccc(C(=O)NCC(=O)O)c1,85.5
C-C,[CH2]NC(=O)c1cccc(C(C)=O)c1 + O=[C]O,85.7
C-N,CC(=O)c1cccc(C([NH])=O)c1 + [CH2]C(=O)O,91.0
C-H,[CH2]C(=O)c1cccc(C(=O)NCC(=O)O)c1 + [H],96.5
C-N,CC(=O)c1cccc([C]=O)c1 + [NH]CC(=O)O,97.3
C-C,C[C]=O + O=C(O)CNC(=O)c1c[c]ccc1,98.1
C-C,CC(=O)c1c[c]ccc1 + O=[C]NCC(=O)O,102.4
N-H,CC(=O)c1cccc(C(=O)[N]CC(=O)O)c1 + [H],109.2
C-O,CC(=O)c1cccc(C(=O)NC[C]=O)c1 + [OH],110.5
C-H,CC(=O)c1cc[c]c(C(=O)NCC(=O)O)c1 + [H],111.3
C-H,CC(=O)c1[c]c(C(=O)NCC(=O)O)ccc1 + [H],111.9
O-H,CC(=O)c1cccc(C(=O)NCC([O])=O)c1 + [H],111.9
C-H,CC(=O)c1[c]ccc(C(=O)NCC(=O)O)c1 + [H],112.3
C-H,CC(=O)c1c[c]cc(C(=O)NCC(=O)O)c1 + [H],113.0